**Tautomers, computed (isolated molecules, 298.15 K, ±0.4 kcal/mol)**

tautomer A	tautomer B	ΔH (A to B) (kcal/mol)	ΔG (A to B) (kcal/mol)
CC(C)CC(CN)=NO	CC(C)CC(CN)N=O	18.0	17.5